Geometry and vibrations of CN(CCO)C(=O)CCN, C6H14N2O2 (calculated, isolated molecules, Å, at the energy minimum):

24
CN(CCO)C(=O)CCN
C -1.96 -0.06 -1.62
N -0.79 -0.51 -0.88
C 0.45 -0.56 -1.65
C 1.22 0.76 -1.67
O 1.93 1.01 -0.48
C -0.91 -0.75 0.45
O -1.98 -0.62 1.04
C 0.32 -1.14 1.25
C 0.45 -0.17 2.42
N 0.36 1.21 1.92
H -2.22 -0.79 -2.39
H -1.76 0.89 -2.10
H -2.78 0.04 -0.92
H 1.10 -1.35 -1.29
H 0.17 -0.81 -2.68
H 0.53 1.58 -1.90
H 1.96 0.71 -2.47
H 1.32 1.20 0.26
H 0.16 -2.15 1.62
H 1.23 -1.11 0.66
H -0.33 -0.38 3.15
H 1.42 -0.31 2.89
H -0.61 1.45 1.79
H 0.73 1.86 2.61

Harmonic vibrations (cm^-1): 64, 94, 104, 116, 159, 189, 197, 247, 284, 339, 372, 423, 443, 475, 510, 587, 663, 756, 797, 876, 889, 916, 950, 958, 1017, 1071, 1082, 1101, 1117, 1154, 1157, 1183, 1234, 1253, 1286, 1300, 1353, 1377, 1389, 1411, 1417, 1434, 1468, 1470, 1490, 1502, 1504, 1508, 1516, 1537, 1651, 1699, 2999, 3033, 3049, 3053, 3075, 3081, 3092, 3108, 3124, 3167, 3178, 3485, 3499, 3582
Zero-point energy: 560 kJ/mol
Entropy at 298.15 K (vibrations below 60 cm^-1 counted as 60): 432.4 J/(mol K)
Rotational constants (GHz): 1.492, 1.264, 0.836